Isomers of C5H8F2N2O2, calculated (gas phase, 298.15 K, ±0.2 kcal/mol)

isomer,ΔH relative to the lowest isomer listed (kcal/mol)
CC(=O)N(O)[C@H]1C[N@@]1C(F)F,1.7
CC(=O)N(O)[C@H]1C[N@]1C(F)F,0.0